## Bond strengths of C#CN(CCO)C(=O)O, computed (gas phase, 298.15 K, machine-learned potential, ±0.5 kcal/mol)

bond: radicals formed | bond dissociation enthalpy (kcal/mol)
- C-H: [C]#CN(CCO)C(=O)O + [H] | 121.6
- C-N: [C]#C + O=C(O)[N]CCO | 120.4
- O-H: C#CN(CCO)C([O])=O + [H] | 110.4
- C-O: C#CN([C]=O)CCO + [OH] | 109.9
- O-H: C#CN(CC[O])C(=O)O + [H] | 106.5
- C-H: C#CN([CH]CO)C(=O)O + [H] | 97.2
- C-O: C#CN(C[CH2])C(=O)O + [OH] | 95.9
- C-H: C#CN(C[CH]O)C(=O)O + [H] | 92.4
- C-C: C#CN([CH2])C(=O)O + [CH2]O | 83.9
- C-N: C#C[N]CCO + O=[C]O | 80.6
- C-N: C#C[N]C(=O)O + [CH2]CO | 80.6